Conformers (computed, isolated molecules, atoms numbered as in the SMILES, hydrogens last, ±0.1 kcal/mol)

**O[C@@H](/C=C/CCl)C1CCC1**

{"conformer": "1", "shape": "H11-O1-C2-C3 57°; O1-C2-C3-C4 -122°; C3-C4-C5-Cl6 117°; O1-C2-C7-C8 172°", "energy_above_the_lowest_kcal_per_mol": 0.00}
{"conformer": "2", "shape": "H11-O1-C2-C3 61°; O1-C2-C3-C4 10°; C3-C4-C5-Cl6 117°; O1-C2-C7-C8 -54°", "energy_above_the_lowest_kcal_per_mol": 0.05}
{"conformer": "3", "shape": "H11-O1-C2-C3 56°; O1-C2-C3-C4 -120°; C3-C4-C5-Cl6 118°; O1-C2-C7-C8 68°", "energy_above_the_lowest_kcal_per_mol": 0.49}
{"conformer": "4", "shape": "H11-O1-C2-C3 -177°; O1-C2-C3-C4 2°; C3-C4-C5-Cl6 119°; O1-C2-C7-C8 171°", "energy_above_the_lowest_kcal_per_mol": 0.50}
{"conformer": "5", "shape": "H11-O1-C2-C3 61°; O1-C2-C3-C4 10°; C3-C4-C5-Cl6 117°; O1-C2-C7-C8 51°", "energy_above_the_lowest_kcal_per_mol": 0.81}

**C=C[C@@]12CCC[C@@H]1NC[C@@H]2CCn1ccnc1**

{"conformer": "1", "shape": "C1-C2-C3-C4 -4°; C9-C10-C11-C12 172°; C10-C11-C12-N13 -59°; C11-C12-N13-C14 -56°", "energy_above_the_lowest_kcal_per_mol": 0.00}
{"conformer": "2", "shape": "C1-C2-C3-C4 2°; C9-C10-C11-C12 170°; C10-C11-C12-N13 -63°; C11-C12-N13-C14 116°", "energy_above_the_lowest_kcal_per_mol": 0.17}
{"conformer": "3", "shape": "C1-C2-C3-C4 0°; C9-C10-C11-C12 172°; C10-C11-C12-N13 -59°; C11-C12-N13-C14 -55°", "energy_above_the_lowest_kcal_per_mol": 0.58}
{"conformer": "4", "shape": "C1-C2-C3-C4 7°; C9-C10-C11-C12 65°; C10-C11-C12-N13 59°; C11-C12-N13-C14 64°", "energy_above_the_lowest_kcal_per_mol": 0.70}

**C=C[C@@]12CCC[C@@H]1NC[C@H]2CCn1ccnc1**

{"conformer": "1", "shape": "C1-C2-C3-C4 9°; C9-C10-C11-C12 -68°; C10-C11-C12-N13 -57°; C11-C12-N13-C14 104°", "energy_above_the_lowest_kcal_per_mol": 0.00}
{"conformer": "2", "shape": "C1-C2-C3-C4 -143°; C9-C10-C11-C12 -67°; C10-C11-C12-N13 -57°; C11-C12-N13-C14 105°", "energy_above_the_lowest_kcal_per_mol": 0.57}
{"conformer": "3", "shape": "C1-C2-C3-C4 4°; C9-C10-C11-C12 -173°; C10-C11-C12-N13 59°; C11-C12-N13-C14 56°", "energy_above_the_lowest_kcal_per_mol": 0.94}
{"conformer": "4", "shape": "C1-C2-C3-C4 9°; C9-C10-C11-C12 -70°; C10-C11-C12-N13 178°; C11-C12-N13-C14 67°", "energy_above_the_lowest_kcal_per_mol": 1.11}
{"conformer": "5", "shape": "C1-C2-C3-C4 -140°; C9-C10-C11-C12 -68°; C10-C11-C12-N13 -179°; C11-C12-N13-C14 -81°", "energy_above_the_lowest_kcal_per_mol": 1.60}

**C=C[C@@]12CCC[C@H]1NC[C@@H]2CCn1ccnc1**

{"conformer": "1", "shape": "C1-C2-C3-C4 16°; C9-C10-C11-C12 167°; C10-C11-C12-N13 -62°; C11-C12-N13-C14 -72°", "energy_above_the_lowest_kcal_per_mol": 0.00}
{"conformer": "2", "shape": "C1-C2-C3-C4 15°; C9-C10-C11-C12 65°; C10-C11-C12-N13 60°; C11-C12-N13-C14 67°", "energy_above_the_lowest_kcal_per_mol": 0.40}
{"conformer": "3", "shape": "C1-C2-C3-C4 23°; C9-C10-C11-C12 150°; C10-C11-C12-N13 65°; C11-C12-N13-C14 88°", "energy_above_the_lowest_kcal_per_mol": 0.40}
{"conformer": "4", "shape": "C1-C2-C3-C4 17°; C9-C10-C11-C12 74°; C10-C11-C12-N13 -66°; C11-C12-N13-C14 -71°", "energy_above_the_lowest_kcal_per_mol": 0.69}
{"conformer": "5", "shape": "C1-C2-C3-C4 15°; C9-C10-C11-C12 65°; C10-C11-C12-N13 57°; C11-C12-N13-C14 -103°", "energy_above_the_lowest_kcal_per_mol": 0.87}